**Tautomeric equilibria, calculated (isolated molecules, 298.15 K, from a machine-learned potential, ±2 kJ/mol)**

{"tautomer_a": "N#CC1CC(CN)CCC1=O", "tautomer_b": "N#CC1CC(CN)CC=C1O", "delta_h_a_to_b_kj_per_mol": 38, "delta_g_a_to_b_kj_per_mol": 38}
{"tautomer_a": "N#CC1CC(CN)CCC1=O", "tautomer_b": "N#CC1=C(O)CCC(CN)C1", "delta_h_a_to_b_kj_per_mol": 7, "delta_g_a_to_b_kj_per_mol": 7}